Calculated bond dissociation enthalpy by substituent (isolated molecules, 298.15 K, from a machine-learned potential, ±2 kJ/mol):

substituent,molecule,product,bond dissociation enthalpy (kJ/mol)
methoxy,COCC(=O)OC[N+](=O)[O-],COCC([O])=O + [CH2][N+](=O)[O-],370.8
dimethylphosphoryl,CP(C)(=O)CC(=O)OC[N+](=O)[O-],CP(C)(=O)CC([O])=O + [CH2][N+](=O)[O-],372.1
acetoxy,CC(=O)OCC(=O)OC[N+](=O)[O-],CC(=O)OCC([O])=O + [CH2][N+](=O)[O-],373.7
ethyl,CCCC(=O)OC[N+](=O)[O-],CCCC([O])=O + [CH2][N+](=O)[O-],367.5
methyl,CCC(=O)OC[N+](=O)[O-],CCC([O])=O + [CH2][N+](=O)[O-],367.9

substituent,molecule,product,bond dissociation enthalpy (kJ/mol)
2-thienyl,CC(C)COC(=O)Cc1cccs1,CC(C)COC(=O)[CH]c1cccs1 + [H],339.3
methylsulfonyl,CC(C)COC(=O)CS(C)(=O)=O,CC(C)COC(=O)[CH]S(C)(=O)=O + [H],421.7
acetyl,CC(=O)CC(=O)OCC(C)C,CC(=O)[CH]C(=O)OCC(C)C + [H],385.3
methylthio,CSCC(=O)OCC(C)C,CS[CH]C(=O)OCC(C)C + [H],362.0
mercapto,CC(C)COC(=O)CS,CC(C)COC(=O)[CH]S + [H],352.3

substituent,molecule,product,bond dissociation enthalpy (kJ/mol)
methoxy,COc1ccc2cccc(N)c2c1,COc1[c]cc2cccc(N)c2c1 + [H],476.0
carbamoyl,NC(=O)c1ccc2cccc(N)c2c1,NC(=O)c1[c]cc2cccc(N)c2c1 + [H],464.0
cyano,N#Cc1ccc2cccc(N)c2c1,N#Cc1[c]cc2cccc(N)c2c1 + [H],479.7
vinyl,C=Cc1ccc2cccc(N)c2c1,C=Cc1[c]cc2cccc(N)c2c1 + [H],469.6
methoxycarbonyl,COC(=O)c1ccc2cccc(N)c2c1,COC(=O)c1[c]cc2cccc(N)c2c1 + [H],476.4